**Geometry of COB(O)[C@@H]1Cc2nsnc2[C@H](S(N)(=O)=O)[C@@]1(O)C(C)(C)C, C11H20BN3O5S2, calculated (gas phase, Å, at the energy minimum)**

42
COB(O)[C@@H]1Cc2nsnc2[C@H](S(N)(=O)=O)[C@@]1(O)C(C)(C)C C11H20BN3O5S2
O 0.1830 -0.5079 4.0191
C 0.7038 -0.3653 1.4738
C 0.3157 0.1744 0.0731
C -0.9288 -0.5428 -0.5588
H -0.2506 1.9424 -0.5500
H 3.2495 0.0568 0.5021
H 1.2455 2.0274 -1.9166
C -0.2107 -2.5956 0.7239
H -2.1439 -1.7963 0.7624
H -2.9038 0.2417 1.1123
H 0.3096 0.7006 -2.6165
O 0.0084 1.5650 0.2972
H 2.0482 0.8031 -2.8745
S 1.3722 -4.1258 1.6165
C -1.3417 -1.9160 0.0349
N 1.7100 -2.5791 1.9969
B -2.1466 0.4860 -0.6520
H -1.7216 -2.5585 -0.7576
H 1.0873 -1.8009 -1.8527
N -0.2520 1.7046 3.0688
H 0.6021 1.9492 3.5498
C 0.7581 -1.8525 1.4415
H -3.0503 2.7196 -2.8833
S -0.3760 0.0988 2.8595
H 3.5619 0.9061 -0.9986
H 2.2555 -1.9304 -0.5338
H 2.7362 -1.2336 -2.0693
C 1.2558 0.9604 -2.1438
H 2.5757 1.6798 0.2408
C 2.8053 0.7263 -0.2346
H -4.1803 1.7397 -1.9230
C 1.5623 0.1189 -0.8944
H -0.6568 -0.7388 -1.5945
H -3.1766 2.9535 -1.1233
H 1.6655 0.0362 1.7847
O -1.7283 -0.1877 2.4830
C 1.9161 -1.3002 -1.3534
H -0.3796 2.2032 2.1961
N 0.0157 -3.8967 0.7377
O -3.1243 0.6512 0.2659
O -2.1652 1.2599 -1.7789
C -3.2063 2.2234 -1.9304

Rotational constants (GHz): 0.342, 0.225, 0.199